**Geometry (calculated, gas phase, Å, at the energy minimum)**

37
C14H21NO
C 0.3863 0.4768 1.8615
C 0.5860 -0.7079 0.9278
H -1.8070 -1.2463 -2.3849
H -0.4369 1.5548 0.1379
C -0.7134 -1.4063 0.5520
C -0.2761 -0.9932 -3.8644
H -1.4541 -3.0861 -0.5676
H 1.2586 -1.4292 1.4027
H -1.4034 -0.6849 0.1096
H 0.7208 2.6334 3.5539
H 2.1449 0.6739 3.1597
C 0.0414 -2.1311 -1.7481
H 2.3992 1.1616 1.4748
C -2.5799 2.7058 1.1201
N -1.7825 1.6198 1.6766
H -2.6254 2.5867 0.0376
H -0.1583 0.1401 2.7500
C 1.3673 -2.3693 -2.1051
H -2.1743 3.6965 1.3375
H 2.9019 -2.1243 -3.5843
H 0.1823 -3.2971 0.0317
H -1.2005 -1.7742 1.4583
C 1.0501 -1.2377 -4.2089
C 1.2126 2.5696 2.5755
C -0.4215 1.6227 1.2286
H 1.0943 -0.3580 0.0245
C 1.8709 -1.9276 -3.3253
H -1.8076 1.6462 2.6884
C -0.7728 -1.4364 -2.6448
H 1.9951 3.3231 2.5318
H -0.9232 -0.4613 -4.5479
H 1.4376 -0.8958 -5.1580
C 1.6837 1.1553 2.2988
H -3.5945 2.6414 1.5071
O 0.2895 2.8392 1.5292
C -0.5023 -2.5731 -0.4160
H 2.0110 -2.9069 -1.4204
SMILES: CN[C@H]1OCC[C@@H]1CCCc1ccccc1

30
C11H16FNO
H -3.4101 1.7195 2.5428
H 0.6457 -0.0178 -3.0169
H -3.0631 -2.9894 0.3845
N -1.5766 -1.8377 0.2658
C 2.7223 -0.7612 -1.3614
H 0.7219 1.9925 -0.7870
H 0.2432 -1.4872 -2.1447
C -2.5415 1.2474 2.1093
C -0.2501 0.0607 0.9890
C 1.6419 1.4499 -1.0010
C 0.3551 -0.4050 -2.0396
H -3.5947 -0.4450 1.3174
C -1.5080 -0.5544 0.8740
H 2.5996 -1.8454 -1.3556
H 2.3878 1.7360 -0.2571
C -2.6385 0.0397 1.4270
H 3.5110 -0.5058 -0.6524
C 1.0016 -0.5497 0.4105
C -0.1661 1.2625 1.6897
H 0.9059 -1.6383 0.3880
H 2.0038 1.7700 -1.9788
H 0.7882 1.7530 1.8213
O -2.9119 -2.1736 -0.0977
C 1.4156 -0.0598 -0.9969
H -0.6121 0.0326 -1.7856
F -1.1840 2.9986 2.9006
H 3.0536 -0.4631 -2.3569
C -1.3003 1.8356 2.2312
H -1.0701 -1.8342 -0.6086
H 1.8297 -0.3302 1.0888
SMILES: CC(C)(C)Cc1cc(F)ccc1NO

42
C14H23F3OS
H 1.0395 -2.2953 -1.4588
H -2.1379 -0.4659 -1.1238
H -2.0504 0.1296 4.9563
H 1.2190 -1.4978 0.7645
F 3.6435 2.0711 -3.5715
C 3.0563 0.8694 -3.6142
C -1.7193 1.7631 2.7571
C -2.0870 -0.3810 3.9938
H -1.7563 -1.4096 4.1427
H 2.6813 0.3392 0.4582
O -0.0247 -0.7095 -2.2270
H 1.7554 -1.3067 -3.0799
H -3.0385 0.1454 1.0147
H -0.6399 -1.4334 1.9534
C 1.9618 1.1659 -1.3704
C -2.3557 -1.2644 -0.4167
H 2.8716 -0.7431 -0.8972
H 0.5435 0.9081 1.2908
H -3.3131 -1.6934 -0.7096
C -2.4232 -0.7590 1.0191
F 2.8799 0.5663 -4.9093
C 2.1818 -0.0298 -0.4397
C -1.2134 0.3393 2.9725
H -2.9507 -1.4944 1.6282
C 1.7485 0.8497 -2.8588
H 2.8143 1.8407 -1.2888
H -2.7471 1.7698 2.3927
H 1.1595 1.6544 -3.3015
H -3.1296 -0.4043 3.6750
H -1.7065 2.3121 3.6988
S -1.1346 -2.5648 -0.7208
H -1.1056 2.3133 2.0440
H -0.2047 0.4106 3.3940
F 3.9414 -0.0137 -3.1256
C 0.9074 -0.7568 0.0219
C -0.0657 0.2060 0.7136
H -0.5916 0.8077 -0.0316
C 1.0394 -0.4818 -3.1292
H 1.1008 1.7331 -1.0219
C 0.3045 -1.5508 -1.1326
H 0.6131 -0.4722 -4.1302
C -1.0668 -0.4672 1.6678
SMILES: CC(C)[C@H]1CCS[C@H]2OC[C@H](C(F)(F)F)CC[C@H]2C1

42
C14H23F3OS
S 0.5744 -0.5279 2.4828
F -5.3413 -1.1771 1.1181
O -1.5187 -1.7740 1.4244
H 0.2200 1.7202 1.7118
F -4.8853 0.4786 2.4188
H 0.2625 -1.9808 0.5995
H 2.4499 1.3943 -2.7445
C -3.2426 -0.1102 0.8392
H 2.6521 -1.1475 -2.6483
H -3.7592 -0.3273 -1.2322
C -2.5215 -0.9186 1.9395
H 3.1362 2.3969 -1.4647
H -1.6343 0.1851 -1.8801
H -3.2292 -1.5904 2.4209
C -0.5334 -0.1070 -0.0921
C 2.0869 0.1528 -0.1443
H 4.1928 1.5387 -2.5790
H -2.1014 -0.2592 2.6997
F -5.3493 0.8331 0.3446
C -4.7085 0.0016 1.1766
C -1.6144 -0.5607 -1.0823
C 3.2606 1.4671 -2.0188
H 0.6256 1.1522 -1.3813
C 3.4639 -1.0232 -1.9307
H 2.1731 -0.8224 0.3452
H -2.8886 0.9216 0.8260
C 2.2007 1.1956 0.9652
C -3.0416 -0.7509 -0.5300
H 3.1603 1.0424 1.4640
H 0.8041 -0.5587 -1.6928
H -3.2665 -1.8117 -0.4404
H 4.1755 0.3363 -0.4622
H 1.4355 1.5761 2.9526
C -0.3248 -1.1531 1.0001
H 2.2201 2.2033 0.5408
H 4.3938 -0.9853 -2.4983
C 0.7527 0.1833 -0.8912
C 1.0898 1.1423 2.0141
C 3.2920 0.2466 -1.1026
H -1.2831 -1.4931 -1.5441
H -0.8715 0.8199 0.3710
H 3.4928 -1.9088 -1.2950
SMILES: CC(C)[C@H]1CCS[C@H]2OC[C@H](C(F)(F)F)CC[C@@H]2C1

24
C8H14O2
C -2.8826 0.0553 -0.6131
C 0.6227 0.0035 -0.1180
H -1.8903 1.2819 -2.8860
H 2.2486 -0.4145 3.6182
C -0.4565 0.5526 -0.6847
O 2.5235 -1.1237 1.6917
H -0.7556 0.0134 -3.3513
C 1.6683 0.8519 0.4993
C -1.5651 -0.2013 -1.3436
H -3.1281 1.1180 -0.6327
H -1.3356 -1.2684 -1.2947
H 3.5955 -0.0342 0.3814
C 1.7323 -1.0054 2.8569
H -2.8260 -0.2601 0.4276
H 3.2667 0.8044 1.9086
C -1.6785 0.2144 -2.8098
H -0.5385 1.6369 -0.6683
H 0.7678 -0.5355 2.6422
H 1.5631 -2.0098 3.2327
C 2.8436 0.1355 1.1539
H -2.4899 -0.3253 -3.2976
H -3.6961 -0.4872 -1.0943
O 1.6451 2.0667 0.4705
H 0.7655 -1.0690 -0.0887
SMILES: COCC(=O)/C=C/C(C)C

14
C4H7NO2
C -0.0139 -1.1307 0.4887
C 0.1269 0.5869 -1.2184
O -0.0349 0.4183 2.3630
N -0.2837 0.1869 1.0161
H 1.0192 -1.4219 0.6971
H -0.5011 1.1192 -1.9273
O 0.2631 2.3294 0.5389
C 0.0401 1.1915 0.1621
H 1.1620 0.6913 -1.5452
H -0.6854 -1.8657 0.9239
C -0.2685 -0.8820 -1.0044
H 0.2986 -1.5674 -1.6272
H 0.2037 1.3644 2.3507
H -1.3259 -1.0202 -1.2180
SMILES: O=C1CCCN1O